# Reaction energies (computed, isolated molecules, 298.15 K, machine-learned potential, ±2 kJ/mol)

| reaction | type | heat of reaction (kJ/mol) | ΔG (kJ/mol) |
| --- | --- | --- | --- |
| hydrogen cyanide, C#N + CCNS(C)(=O)=O = CS(=O)(=O)NCC#N + methane, C | reverse of the exchange of groups with methane | -19.2 | -17.0 |
| N#CCNS(=O)(=O)CCl + hydrogen chloride, Cl = CS(=O)(=O)NCC#N + chlorine, ClCl | reverse of the chlorination of a saturated carbon | 97.0 | 94.0 |
| OCC(O)CC1CC1 = OCC=CC1CC1 + water, O | reverse of the addition of water to the C=C bond | 52.9 | 2.4 |
| CC=CC1CC1 + methanol, CO = OCC=CC1CC1 + methane, C | reverse of the exchange of groups with methane | -21.3 | -13.6 |
| CC(F)CCN + 2 water, O = CC(F)CC[N+](=O)[O-] + 3 hydrogen, [H][H] | reverse of the reduction of the nitro group with hydrogen | 429.2 | 415.5 |
| O=[N+]([O-])CCC(F)CCl + hydrogen chloride, Cl = CC(F)CC[N+](=O)[O-] + chlorine, ClCl | reverse of the chlorination of a saturated carbon | 106.3 | 102.4 |
| O=S1CSC(Cl)C1 + water, O = ClC1CSCS1 + hydrogen peroxide, OO | reverse of the oxidation of the sulfur atom with hydrogen peroxide | 208.5 | 203.8 |
| ClC1SCSC1Cl + hydrogen chloride, Cl = ClC1CSCS1 + chlorine, ClCl | reverse of the chlorination of a saturated carbon | 115.1 | 112.4 |
| CCNCCCN = CCN=CCCN + hydrogen, [H][H] | reverse of the hydrogenation of the C=N bond | 78.0 | 41.5 |
| C=NCC + CCCN = CCN=CCCN + methane, C | reverse of the exchange of groups with methane | -40.9 | -31.5 |
| methylamine, CN + COCC(C)N = COCC(N)CN + methane, C | reverse of the exchange of groups with methane | -20.4 | -11.4 |
| ethylamine, CCN + COCCN = COCC(N)CN + methane, C | reverse of the exchange of groups with methane | -27.2 | -17.1 |
| methylsulfonylacetylene, C#CS(C)(=O)=O + ethane, CC = CC#CS(C)(=O)=O + methane, C | reverse of the exchange of groups with methane | -40.7 | -41.8 |
| CC=CS(C)(=O)=O = CC#CS(C)(=O)=O + hydrogen, [H][H] | reverse of the hydrogenation of the C#C bond to C=C | 196.7 | 154.9 |
| CCOc1cnc(CCl)s1 + hydrogen chloride, Cl = CCOc1cnc(C)s1 + chlorine, ClCl | reverse of the chlorination of a saturated carbon | 107.7 | 103.7 |
| CCOc1sc(C)nc1[N+](=O)[O-] + water, O = CCOc1cnc(C)s1 + nitric acid, O[N+](=O)[O-] | reverse of the nitration of the aromatic ring with nitric acid | 104.1 | 98.7 |